Computed bond lengths and angles (isolated molecules, atoms numbered as in the SMILES, hydrogens last)

**COC[C@@H](C)N[N+](=O)[O-]**

| bond | length (Å) |
| --- | --- |
| C1-O2 | 1.411 |
| O2-C3 | 1.411 |
| C3-C4 | 1.515 |
| C4-C5 | 1.522 |
| C4-N6 | 1.462 |
| N6-N7 | 1.377 |
| N7=O8 | 1.219 |
| N7-O9 | 1.220 |

| angle | value (degrees) |
| --- | --- |
| C1-O2-C3 | 111.8 |
| O2-C3-C4 | 108.0 |
| C3-C4-C5 | 112.5 |
| C3-C4-N6 | 105.5 |
| C5-C4-N6 | 112.9 |
| C4-N6-N7 | 117.0 |
| N6-N7-O8 | 117.4 |
| N6-N7-O9 | 116.1 |
| O8-N7-O9 | 126.4 |

**C1CC(CCCC2CC2)C1**

| bond | length (Å) |
| --- | --- |
| C1-C2 | 1.544 |
| C2-C3 | 1.545 |
| C3-C4 | 1.512 |
| C4-C5 | 1.522 |
| C5-C6 | 1.523 |
| C6-C7 | 1.505 |
| C7-C8 | 1.500 |
| C8-C9 | 1.506 |
| C3-C10 | 1.547 |
| C10-C1 | 1.544 |
| C9-C7 | 1.502 |

| angle | value (degrees) |
| --- | --- |
| C2-C1-C10 | 88.1 |
| C1-C2-C3 | 88.3 |
| C2-C3-C4 | 119.4 |
| C2-C3-C10 | 88.0 |
| C4-C3-C10 | 118.7 |
| C3-C4-C5 | 112.6 |
| C4-C5-C6 | 113.1 |
| C5-C6-C7 | 112.8 |
| C6-C7-C8 | 119.8 |
| C6-C7-C9 | 119.0 |
| C8-C7-C9 | 60.2 |
| C7-C8-C9 | 59.9 |
| C8-C9-C7 | 59.8 |
| C3-C10-C1 | 88.3 |